Distorted molecules, calculated positions (Å), relaxed positions (Å), forces (eV/Å, ±0.009) and work on the way back, half of force times distance (eV). Atoms in the order of the SMILES, hydrogens last

C=CO[C@H](/C=C\N)c1ccc(OC)cc1

C1: at (-3.49, 2.17, -0.67); relaxed (-3.49, 2.17, -0.67); force (-6.09, -1.42, 3.55); work (0.00)
C2: at (-2.31, 2.14, -1.02); relaxed (-2.26, 2.27, -1.19); force (5.95, 6.25, -8.72); work (1.30)
O3: at (-1.14, 1.61, -0.82); relaxed (-1.14, 1.61, -0.82); force (0.47, -1.88, 1.83); work (0.00)
C4: at (-1.29, 0.57, 0.18); relaxed (-1.29, 0.57, 0.18); force (0.83, -0.74, 0.53); work (0.00)
C5: at (-1.49, 1.13, 1.56); relaxed (-1.49, 1.13, 1.56); force (0.01, -0.04, -0.01); work (0.00)
C6: at (-1.00, 2.28, 2.04); relaxed (-1.00, 2.28, 2.04); force (0.03, 0.03, 0.01); work (0.00)
N7: at (-0.14, 3.15, 1.38); relaxed (-0.14, 3.15, 1.38); force (-0.01, -0.06, -0.03); work (0.00)
C8: at (-0.08, -0.32, 0.05); relaxed (-0.08, -0.32, 0.05); force (0.01, -0.11, 0.08); work (0.00)
C9: at (-0.14, -1.45, -0.76); relaxed (-0.14, -1.45, -0.76); force (0.01, -0.01, 0.00); work (0.00)
C10: at (0.97, -2.28, -0.93); relaxed (0.97, -2.28, -0.93); force (-0.02, 0.01, -0.01); work (0.00)
C11: at (2.15, -1.97, -0.28); relaxed (2.15, -1.97, -0.28); force (0.02, 0.00, 0.01); work (0.00)
O12: at (3.29, -2.71, -0.36); relaxed (3.29, -2.71, -0.36); force (-0.02, 0.02, 0.00); work (0.00)
C13: at (3.24, -3.88, -1.16); relaxed (3.24, -3.88, -1.16); force (0.03, 0.01, 0.00); work (0.00)
C14: at (2.23, -0.84, 0.53); relaxed (2.23, -0.84, 0.53); force (0.03, 0.01, 0.01); work (0.00)
C15: at (1.12, -0.03, 0.70); relaxed (1.12, -0.03, 0.70); force (-0.01, 0.01, 0.00); work (0.00)
H16: at (-3.73, 1.53, 0.16); relaxed (-3.73, 1.53, 0.16); force (-0.75, -0.07, 0.31); work (0.00)
H17: at (-4.27, 2.76, -1.11); relaxed (-4.27, 2.76, -1.11); force (0.38, -0.01, -0.11); work (0.00)
H18: at (-2.05, 2.94, -2.01); relaxed (-2.05, 2.94, -2.01); force (-0.88, -2.02, 2.57); work (0.00)
H19: at (-2.17, -0.01, -0.10); relaxed (-2.17, -0.01, -0.10); force (0.03, 0.00, -0.02); work (0.00)
H20: at (-2.08, 0.52, 2.23); relaxed (-2.08, 0.52, 2.23); force (-0.01, 0.00, -0.01); work (0.00)
H21: at (-1.22, 2.55, 3.06); relaxed (-1.22, 2.55, 3.06); force (0.00, 0.00, 0.00); work (0.00)
H22: at (-0.13, 3.06, 0.38); relaxed (-0.13, 3.06, 0.38); force (0.02, 0.05, 0.03); work (0.00)
H23: at (-0.20, 4.11, 1.70); relaxed (-0.20, 4.11, 1.70); force (-0.01, 0.03, 0.00); work (0.00)
H24: at (-1.06, -1.69, -1.28); relaxed (-1.06, -1.69, -1.28); force (0.00, -0.01, 0.00); work (0.00)
H25: at (0.88, -3.15, -1.56); relaxed (0.88, -3.15, -1.56); force (0.00, 0.00, 0.00); work (0.00)
H26: at (4.22, -4.33, -1.10); relaxed (4.22, -4.33, -1.10); force (-0.01, 0.00, 0.00); work (0.00)
H27: at (3.02, -3.63, -2.20); relaxed (3.02, -3.63, -2.20); force (0.00, 0.00, 0.00); work (0.00)
H28: at (2.49, -4.58, -0.79); relaxed (2.49, -4.58, -0.79); force (-0.01, -0.01, 0.00); work (0.00)
H29: at (3.16, -0.62, 1.03); relaxed (3.16, -0.62, 1.03); force (-0.02, 0.00, -0.01); work (0.00)
H30: at (1.18, 0.84, 1.34); relaxed (1.18, 0.84, 1.34); force (0.00, 0.00, 0.00); work (0.00)

Sum of the work: 1.30 eV. Energy above the relaxed shape: 1.41 eV

CC(=O)C/C=C\C=C/CCO

C1: at (-1.99, 2.52, -1.93); relaxed (-1.89, 2.52, -1.88); force (6.37, 2.24, -1.69); work (0.28)
C2: at (-0.54, 2.69, -0.87); relaxed (-0.72, 2.54, -0.93); force (-7.78, -3.12, -2.07); work (1.00)
O3: at (-0.93, 2.90, 0.25); relaxed (-0.83, 2.90, 0.23); force (2.60, 0.64, 0.10); work (0.13)
C4: at (0.57, 2.02, -1.55); relaxed (0.61, 2.07, -1.48); force (2.66, -1.10, 4.60); work (0.19)
C5: at (0.45, 0.45, -1.88); relaxed (0.60, 0.57, -1.67); force (1.86, 2.58, 11.15); work (1.47)
C6: at (0.69, -0.44, -0.81); relaxed (0.74, -0.33, -0.67); force (-0.40, 14.20, 2.56); work (0.95)
C7: at (0.70, -0.02, 0.72); relaxed (0.93, 0.02, 0.73); force (1.17, -4.90, -3.46); work (0.02)
C8: at (1.02, -0.80, 1.77); relaxed (1.10, -0.86, 1.73); force (-0.51, -1.14, 1.70); work (-0.02)
C9: at (1.00, -2.36, 1.65); relaxed (1.08, -2.35, 1.61); force (3.94, 3.72, 2.27); work (0.13)
C10: at (-0.30, -2.82, 1.96); relaxed (-0.30, -2.91, 1.96); force (-0.02, -3.39, 4.88); work (0.15)
O11: at (-1.13, -2.36, 1.07); relaxed (-1.29, -2.48, 1.04); force (-1.84, -5.37, -3.69); work (0.52)
H12: at (-2.80, 2.73, -1.39); relaxed (-2.81, 2.73, -1.34); force (-3.24, 1.19, 2.23); work (0.07)
H13: at (-2.09, 1.62, -2.46); relaxed (-1.96, 1.56, -2.37); force (0.29, -1.44, -0.40); work (0.04)
H14: at (-1.68, 3.30, -2.68); relaxed (-1.73, 3.28, -2.65); force (-1.12, -0.55, 0.50); work (0.04)
H15: at (0.76, 2.44, -2.44); relaxed (0.79, 2.55, -2.44); force (0.63, 1.90, -2.69); work (0.11)
H16: at (1.38, 2.39, -0.72); relaxed (1.39, 2.37, -0.79); force (-0.52, -1.69, -2.21); work (0.09)
H17: at (0.36, 0.22, -2.80); relaxed (0.44, 0.20, -2.67); force (-0.64, -1.80, -6.22); work (-0.41)
H18: at (0.57, -1.29, -1.00); relaxed (0.70, -1.37, -0.93); force (-1.24, -12.65, -2.51); work (0.34)
H19: at (0.83, 0.92, 0.92); relaxed (0.92, 1.07, 0.98); force (0.00, 5.81, 0.64); work (0.45)
H20: at (1.10, -0.29, 2.89); relaxed (1.21, -0.47, 2.73); force (-0.13, -1.42, -3.10); work (0.37)
H21: at (1.78, -2.68, 2.34); relaxed (1.81, -2.79, 2.30); force (-0.22, -0.45, 0.21); work (0.02)
H22: at (1.31, -2.69, 0.72); relaxed (1.34, -2.68, 0.61); force (0.52, -0.33, -2.17); work (0.13)
H23: at (-0.29, -3.97, 1.88); relaxed (-0.29, -4.00, 1.90); force (-0.29, 1.34, 0.19); work (-0.02)
H24: at (-0.52, -2.61, 3.07); relaxed (-0.57, -2.62, 2.98); force (-0.18, -0.10, -1.44); work (0.07)
H25: at (-1.50, -1.58, 1.00); relaxed (-1.28, -1.52, 1.04); force (-1.93, 5.82, 0.64); work (-0.02)

Sum of the work: 6.09 eV. Energy above the relaxed shape: 6.57 eV

CC(=O)c1cc(C(N)=O)no1

C1: at (-0.46, 2.96, -1.27); relaxed (-0.39, 2.99, -1.36); force (-0.02, -3.32, -7.56); work (0.29)
C2: at (-1.08, 2.11, -0.41); relaxed (-1.09, 2.07, -0.41); force (-7.91, 1.51, 2.91); work (0.01)
O3: at (-2.26, 2.54, 0.10); relaxed (-2.15, 2.33, 0.13); force (4.90, -2.66, -1.51); work (0.53)
C4: at (-0.54, 0.88, -0.11); relaxed (-0.45, 0.76, -0.13); force (2.17, -7.76, 1.71); work (0.55)
C5: at (-0.91, -0.29, 0.59); relaxed (-0.82, -0.27, 0.67); force (-2.26, 0.24, 2.52); work (0.00)
C6: at (0.06, -1.26, 0.54); relaxed (0.23, -1.20, 0.49); force (5.18, 3.20, -7.20); work (0.72)
C7: at (0.27, -2.51, 1.04); relaxed (0.36, -2.54, 1.14); force (3.79, -5.01, 2.05); work (0.35)
N8: at (1.53, -3.30, 0.92); relaxed (1.47, -3.23, 0.79); force (-0.94, 10.61, -5.96); work (0.79)
O9: at (-0.52, -2.85, 1.83); relaxed (-0.49, -2.94, 1.90); force (-3.44, -2.16, 3.04); work (0.15)
N10: at (1.07, -0.91, -0.45); relaxed (1.15, -0.76, -0.34); force (-4.23, 2.69, 3.32); work (0.22)
O11: at (0.65, 0.40, -0.68); relaxed (0.72, 0.49, -0.74); force (1.19, 1.88, -2.26); work (0.19)
H12: at (0.41, 3.18, -0.96); relaxed (0.61, 3.21, -0.99); force (7.32, 1.61, 2.59); work (0.72)
H13: at (-0.23, 2.73, -2.44); relaxed (-0.27, 2.51, -2.33); force (-0.79, -0.56, 2.66); work (0.22)
H14: at (-0.93, 3.78, -1.33); relaxed (-0.96, 3.91, -1.46); force (-3.72, 5.87, -0.26); work (0.45)
H15: at (-1.71, -0.63, 1.27); relaxed (-1.69, -0.37, 1.29); force (-0.03, 1.35, -0.64); work (0.17)
H16: at (1.63, -4.17, 1.17); relaxed (1.62, -4.13, 1.19); force (-0.08, -5.81, 1.65); work (-0.10)
H17: at (2.05, -2.93, 0.00); relaxed (2.14, -2.83, 0.15); force (-1.14, -1.67, 2.96); work (0.09)

Sum of the work: 5.34 eV. Energy above the relaxed shape: 5.26 eV

O=C/C=C/C=N\OC(F)(F)F

O1: at (-3.61, -2.71, -0.71); relaxed (-3.51, -2.59, -0.80); force (5.86, 3.72, 0.75); work (0.48)
C2: at (-2.40, -2.11, -0.54); relaxed (-2.39, -2.18, -0.58); force (-4.08, -13.80, -0.79); work (0.48)
C3: at (-2.06, -0.88, -0.42); relaxed (-2.08, -0.75, -0.41); force (-3.29, 12.11, 0.87); work (0.82)
C4: at (-0.87, -0.34, -0.23); relaxed (-0.82, -0.36, -0.17); force (5.79, -1.53, -0.83); work (0.14)
C5: at (-0.42, 1.07, -0.14); relaxed (-0.48, 1.05, 0.00); force (-3.57, 5.46, 2.18); work (0.21)
N6: at (0.63, 1.75, 0.34); relaxed (0.67, 1.55, 0.24); force (-1.58, -5.76, -2.07); work (0.65)
O7: at (1.59, 0.50, 0.39); relaxed (1.65, 0.53, 0.32); force (1.06, 3.37, 0.40); work (0.07)
C8: at (2.80, 1.11, 0.67); relaxed (2.86, 1.11, 0.58); force (0.98, -4.43, -8.46); work (0.41)
F9: at (3.32, 1.93, -0.38); relaxed (3.23, 1.94, -0.38); force (-1.53, -1.09, 1.39); work (0.06)
F10: at (3.65, 0.07, 0.66); relaxed (3.73, 0.12, 0.64); force (0.23, 0.04, 0.67); work (0.00)
F11: at (2.82, 1.75, 1.67); relaxed (2.87, 1.77, 1.73); force (0.23, 4.02, 6.67); work (0.25)
H12: at (-1.39, -2.96, -0.40); relaxed (-1.54, -2.87, -0.50); force (-2.83, 2.42, -0.53); work (0.35)
H13: at (-2.97, 0.09, -0.39); relaxed (-2.90, -0.05, -0.49); force (2.26, -3.28, -0.23); work (0.32)
H14: at (0.04, -1.07, -0.32); relaxed (-0.02, -1.08, -0.10); force (-1.71, 1.31, 0.46); work (0.10)
H15: at (-1.34, 1.94, -0.13); relaxed (-1.27, 1.79, -0.08); force (2.19, -2.54, -0.48); work (0.26)

Sum of the work: 4.58 eV. Energy above the relaxed shape: 4.92 eV

N#CN(CF)C(=O)O

N1: at (0.94, 1.48, -2.14); relaxed (0.93, 1.47, -2.12); force (-0.48, -0.63, 0.74); work (0.01)
C2: at (0.50, 0.82, -1.28); relaxed (0.52, 0.81, -1.26); force (0.36, 0.32, -0.20); work (0.00)
N3: at (0.06, -0.01, -0.29); relaxed (0.08, -0.01, -0.29); force (-0.30, 0.05, 0.29); work (0.00)
C4: at (0.68, -1.31, -0.13); relaxed (0.67, -1.30, -0.14); force (-0.32, 0.93, -0.67); work (0.01)
F5: at (1.83, -1.16, 0.55); relaxed (1.84, -1.21, 0.58); force (0.62, -0.24, 0.64); work (0.02)
C6: at (-0.81, 0.44, 0.74); relaxed (-0.81, 0.45, 0.70); force (0.46, 1.28, -3.03); work (0.07)
O7: at (-1.21, -0.26, 1.60); relaxed (-1.18, -0.24, 1.61); force (-0.30, -0.53, 1.32); work (0.00)
O8: at (-1.20, 1.72, 0.45); relaxed (-1.17, 1.71, 0.47); force (-0.25, -0.85, 1.50); work (0.02)
H9: at (0.91, -1.73, -1.09); relaxed (0.91, -1.70, -1.12); force (0.05, 0.01, -0.55); work (0.01)
H10: at (-0.02, -1.93, 0.37); relaxed (-0.02, -1.93, 0.41); force (-0.26, -0.35, 0.67); work (0.01)
H11: at (-1.80, 1.96, 1.19); relaxed (-1.78, 1.95, 1.17); force (0.44, 0.00, -0.71); work (0.01)

Sum of the work: 0.15 eV. Energy above the relaxed shape: 0.15 eV